# Conformers (computed, isolated molecules, atoms numbered as in the SMILES, hydrogens last, ±0.1 kcal/mol)

## O=C1NC(=O)[C@H](c2ccco2)N1

conformer,shape,relative energy (kcal/mol)
1,C4-C6-C7-C8 120°,0.00
2,C4-C6-C7-C8 13°,0.14

18
O=C1NC(=O)[C@H](c2ccco2)N1 conformer 1, 0.00 kcal/mol
O -3.625 0.346 0.061
C -2.478 0.708 0.086
N -1.863 1.549 -0.849
C -0.519 1.705 -0.636
O 0.256 2.363 -1.277
C -0.195 0.855 0.605
C 0.739 -0.254 0.286
C 1.974 -0.582 0.738
C 2.357 -1.763 0.025
C 1.323 -2.054 -0.799
O 0.323 -1.143 -0.656
N -1.517 0.419 1.021
H -2.366 1.953 -1.619
H 0.277 1.499 1.347
H 2.540 -0.047 1.480
H 3.274 -2.316 0.116
H 1.145 -2.836 -1.514
H -1.648 -0.401 1.586

18
O=C1NC(=O)[C@H](c2ccco2)N1 conformer 2, 0.14 kcal/mol
O 0.093 -3.477 -1.035
C -0.372 -2.377 -0.889
N -0.753 -1.505 -1.919
C -1.147 -0.273 -1.472
O -1.504 0.668 -2.132
C -1.028 -0.333 0.053
C -0.003 0.634 0.537
C 0.662 1.668 -0.031
C 1.514 2.198 0.992
C 1.298 1.442 2.094
O 0.368 0.479 1.839
N -0.661 -1.721 0.277
H -0.697 -1.763 -2.889
H -2.002 -0.112 0.494
H 0.542 2.015 -1.042
H 2.195 3.026 0.912
H 1.704 1.449 3.088
H -0.209 -2.019 1.124

## C#C[C@H]1C(=O)N[C@H]1C(C)C

conformer,shape,relative energy (kcal/mol)
1,N6-C7-C8-C9 -60°,0.00
2,N6-C7-C8-C9 -84°,1.84
3,N6-C7-C8-C9 174°,2.57

## C#C[C@H]1C(=O)N[C@@H]1C(F)F

conformer,shape,relative energy (kcal/mol)
1,N6-C7-C8-F9 68°,0.00
2,N6-C7-C8-F9 -53°,0.21
3,N6-C7-C8-F9 -175°,1.01

15
C#C[C@H]1C(=O)N[C@@H]1C(F)F conformer 1, 0.00 kcal/mol
C 2.472 -0.215 -1.855
C 1.701 -0.241 -0.930
C 0.773 -0.244 0.180
C 0.763 1.035 1.071
O 1.571 1.632 1.716
N -0.573 1.225 0.819
C -0.703 0.130 -0.133
C -1.730 -0.889 0.276
F -2.968 -0.333 0.209
F -1.702 -1.931 -0.589
H 3.156 -0.198 -2.666
H 0.866 -1.151 0.777
H -1.170 2.014 1.004
H -0.873 0.432 -1.166
H -1.582 -1.266 1.288

15
C#C[C@H]1C(=O)N[C@@H]1C(F)F conformer 2, 0.21 kcal/mol
C 2.052 -1.978 1.288
C 1.072 -1.352 0.972
C -0.088 -0.572 0.596
C -0.365 0.714 1.432
O -0.607 0.947 2.578
N -0.221 1.496 0.318
C 0.084 0.410 -0.599
C -0.903 0.248 -1.727
F -2.167 0.154 -1.252
F -0.853 1.354 -2.518
H 2.912 -2.531 1.573
H -0.984 -1.185 0.516
H -0.326 2.486 0.175
H 1.093 0.436 -1.007
H -0.700 -0.626 -2.345

15
C#C[C@H]1C(=O)N[C@@H]1C(F)F conformer 3, 1.01 kcal/mol
C -2.240 -1.579 -1.411
C -1.531 -0.732 -0.931
C -0.684 0.272 -0.324
C -1.016 0.633 1.152
O -1.972 1.048 1.737
N 0.243 0.262 1.554
C 0.679 -0.216 0.249
C 1.905 0.483 -0.290
F 2.146 0.028 -1.544
F 1.698 1.819 -0.372
H -2.870 -2.317 -1.842
H -0.589 1.158 -0.947
H 0.614 0.117 2.478
H 0.820 -1.294 0.178
H 2.797 0.319 0.314

## C#C[C@H]1C(=O)N[C@H]1[C@H]1CO1

conformer,shape,relative energy (kcal/mol)
1,N6-C7-C8-C9 -153°,0.00
2,N6-C7-C8-C9 -34°,2.05
3,N6-C7-C8-C9 84°,5.04

17
C#C[C@H]1C(=O)N[C@H]1[C@H]1CO1 conformer 1, 0.00 kcal/mol
C 2.618 -0.582 -0.976
C 1.732 0.195 -0.725
C 0.654 1.118 -0.433
C -0.316 1.458 -1.602
O -0.202 1.948 -2.688
N -1.379 0.990 -0.884
C -0.616 0.556 0.285
C -0.650 -0.917 0.531
C -0.471 -1.447 1.878
O -1.775 -1.365 1.293
H 3.404 -1.258 -1.203
H 1.029 2.024 0.038
H -2.361 0.943 -1.099
H -0.880 1.090 1.198
H -0.401 -1.544 -0.317
H -0.089 -2.450 2.005
H -0.298 -0.761 2.699

17
C#C[C@H]1C(=O)N[C@H]1[C@H]1CO1 conformer 2, 2.05 kcal/mol
C 2.650 0.855 -1.086
C 1.447 0.896 -1.118
C 0.001 0.937 -1.146
C -0.751 -0.271 -1.771
O -0.729 -0.843 -2.821
N -1.507 -0.413 -0.637
C -0.781 0.569 0.159
C 0.061 0.016 1.274
C -0.336 -1.172 2.025
O 0.694 -1.233 1.036
H 3.710 0.805 -1.068
H -0.357 1.868 -1.584
H -2.132 -1.157 -0.373
H -1.408 1.377 0.539
H 0.690 0.752 1.765
H -1.250 -1.692 1.762
H -0.001 -1.295 3.046

17
C#C[C@H]1C(=O)N[C@H]1[C@H]1CO1 conformer 3, 5.04 kcal/mol
C -1.441 -2.419 0.072
C -0.816 -1.531 -0.451
C -0.121 -0.489 -1.176
C -0.923 0.772 -1.598
O -1.931 0.978 -2.211
N 0.012 1.591 -1.027
C 0.875 0.521 -0.516
C 1.101 0.601 0.967
C 0.209 0.076 1.996
O 1.429 -0.600 1.650
H -1.979 -3.199 0.549
H 0.340 -0.920 -2.066
H 0.147 2.584 -1.108
H 1.847 0.488 -1.012
H 1.726 1.446 1.245
H -0.693 -0.446 1.717
H 0.219 0.547 2.970

## C#C[C@H]1C(=O)N[C@H]1COC

conformer,shape,relative energy (kcal/mol)
1,N6-C7-C8-O9 -67°; C7-C8-O9-C10 177°,0.00
2,N6-C7-C8-O9 -179°; C7-C8-O9-C10 -173°,1.25
3,N6-C7-C8-O9 -64°; C7-C8-O9-C10 -82°,1.74
4,N6-C7-C8-O9 40°; C7-C8-O9-C10 163°,2.14

19
C#C[C@H]1C(=O)N[C@H]1COC conformer 1, 0.00 kcal/mol
C -0.043 -3.010 1.059
C 0.591 -2.231 0.394
C 1.341 -1.296 -0.420
C 0.905 -1.153 -1.909
O 0.782 -1.902 -2.836
N 0.724 0.190 -1.749
C 0.995 0.221 -0.313
C -0.201 0.579 0.526
O -0.515 1.922 0.239
C -1.667 2.347 0.933
H -0.597 -3.706 1.638
H 2.410 -1.484 -0.345
H 0.347 0.891 -2.364
H 1.844 0.853 -0.053
H 0.032 0.449 1.590
H -1.043 -0.078 0.279
H -1.840 3.386 0.667
H -2.539 1.750 0.649
H -1.526 2.270 2.014

19
C#C[C@H]1C(=O)N[C@H]1COC conformer 2, 1.25 kcal/mol
C 1.831 -1.381 -1.537
C 1.031 -1.495 -0.644
C 0.092 -1.627 0.451
C 0.698 -1.630 1.882
O 1.445 -2.338 2.493
N 0.006 -0.495 2.206
C -0.680 -0.353 0.922
C -0.384 0.939 0.206
O -1.133 0.937 -0.982
C -0.807 2.035 -1.804
H 2.535 -1.296 -2.328
H -0.563 -2.483 0.305
H -0.148 -0.060 3.100
H -1.757 -0.512 0.974
H -0.667 1.790 0.841
H 0.689 1.013 -0.004
H 0.247 2.005 -2.095
H -1.428 1.970 -2.693
H -1.006 2.981 -1.293

19
C#C[C@H]1C(=O)N[C@H]1COC conformer 3, 1.74 kcal/mol
C 2.902 -1.259 1.077
C 2.300 -0.333 0.596
C 1.571 0.770 0.003
C 1.546 0.837 -1.554
O 2.375 0.863 -2.418
N 0.179 0.863 -1.554
C 0.020 0.648 -0.116
C -0.575 -0.698 0.230
O -1.894 -0.812 -0.266
C -2.854 -0.207 0.574
H 3.439 -2.072 1.498
H 1.885 1.721 0.429
H -0.476 0.725 -2.305
H -0.516 1.461 0.374
H 0.007 -1.485 -0.247
H -0.549 -0.858 1.313
H -2.703 0.872 0.666
H -2.831 -0.651 1.573
H -3.826 -0.386 0.126

19
C#C[C@H]1C(=O)N[C@H]1COC conformer 4, 2.14 kcal/mol
C 0.058 2.356 -1.384
C -0.237 1.869 -0.323
C -0.567 1.299 0.965
C -1.848 0.431 1.102
O -2.998 0.547 0.798
N -1.139 -0.552 1.753
C 0.178 0.012 1.440
C 0.944 -0.720 0.360
O 0.040 -1.092 -0.648
C 0.695 -1.428 -1.850
H 0.300 2.789 -2.323
H -0.561 2.067 1.737
H -1.396 -1.524 1.821
H 0.810 0.156 2.316
H 1.718 -0.051 -0.034
H 1.440 -1.606 0.777
H 1.392 -2.258 -1.702
H -0.071 -1.726 -2.559
H 1.242 -0.568 -2.246

## C#C[C@H]1C(=O)N[C@@H]1OC

conformer,shape,relative energy (kcal/mol)
1,N6-C7-O8-C9 180°,0.00
2,N6-C7-O8-C9 75°,0.23
3,N6-C7-O8-C9 -56°,0.66

16
C#C[C@H]1C(=O)N[C@@H]1OC conformer 1, 0.00 kcal/mol
C 1.491 2.550 -0.624
C 1.213 1.471 -0.165
C 0.844 0.190 0.396
C 0.635 0.139 1.935
O 1.302 0.380 2.897
N -0.659 -0.275 1.766
C -0.661 -0.230 0.328
O -0.928 -1.478 -0.223
C -0.938 -1.423 -1.639
H 1.749 3.499 -1.024
H 1.489 -0.617 0.051
H -1.390 -0.476 2.428
H -1.314 0.533 -0.106
H -1.178 -2.420 -1.993
H 0.038 -1.123 -2.029
H -1.693 -0.718 -1.997

16
C#C[C@H]1C(=O)N[C@@H]1OC conformer 2, 0.23 kcal/mol
C 2.958 -0.104 -1.690
C 1.942 0.323 -1.202
C 0.705 0.808 -0.630
C -0.527 0.820 -1.578
O -0.779 1.293 -2.647
N -1.230 0.018 -0.715
C -0.124 -0.182 0.220
O -0.333 0.285 1.508
C -1.200 -0.555 2.247
H 3.856 -0.468 -2.122
H 0.833 1.753 -0.105
H -2.084 -0.492 -0.869
H 0.251 -1.209 0.231
H -0.813 -1.577 2.286
H -1.253 -0.151 3.253
H -2.202 -0.563 1.813

16
C#C[C@H]1C(=O)N[C@@H]1OC conformer 3, 0.66 kcal/mol
C 0.421 -1.393 2.990
C 0.120 -0.773 2.002
C -0.198 -0.019 0.810
C 0.444 1.389 0.699
O 0.472 2.372 1.381
N 1.022 1.062 -0.502
C 0.632 -0.344 -0.476
O 0.006 -0.829 -1.612
C -1.160 -0.135 -2.029
H 0.678 -1.934 3.866
H -1.270 0.009 0.625
H 1.760 1.530 -1.004
H 1.457 -1.026 -0.283
H -0.998 0.942 -2.049
H -2.010 -0.365 -1.384
H -1.376 -0.486 -3.032